Bond dissociation enthalpy by substituent (computed, isolated molecules, 298.15 K, from a machine-learned potential, ±0.02 eV)

substituent: molecule, product, bond dissociation enthalpy (eV)
- isopropyl: CC(C)C1CCN(F)CC1, CC(C)C1C[CH]N(F)CC1 + [H], 4.148
- amino: NC1CCN(F)CC1, NC1C[CH]N(F)CC1 + [H], 4.168
- ethyl: CCC1CCN(F)CC1, CCC1C[CH]N(F)CC1 + [H], 4.169
- methylthio: CSC1CCN(F)CC1, CSC1C[CH]N(F)CC1 + [H], 4.170
- benzyl: FN1CCC(Cc2ccccc2)CC1, FN1[CH]CC(Cc2ccccc2)CC1 + [H], 4.170
- methoxy: COC1CCN(F)CC1, COC1C[CH]N(F)CC1 + [H], 4.171
- methyl: CC1CCN(F)CC1, CC1C[CH]N(F)CC1 + [H], 4.171
- formyl: O=CC1CCN(F)CC1, O=CC1C[CH]N(F)CC1 + [H], 4.176
- carboxy: O=C(O)C1CCN(F)CC1, O=C(O)C1C[CH]N(F)CC1 + [H], 4.176
- trifluoromethyl: FN1CCC(C(F)(F)F)CC1, FN1[CH]CC(C(F)(F)F)CC1 + [H], 4.181
- cyano: N#CC1CCN(F)CC1, N#CC1C[CH]N(F)CC1 + [H], 4.184
- chloro: FN1CCC(Cl)CC1, FN1[CH]CC(Cl)CC1 + [H], 4.204